Electron affinities of radicals (calculated, gas phase, 298.15 K, ±0.02 eV)

radical	anion	electron affinity (eV)
[N-]=[N+]=NC(=O)c1ccc([NH])o1	[N-]=[N+]=NC(=O)c1ccc([NH-])o1	2.498